Relaxed molecules, computed positions (Å). Atoms in the order of the SMILES, hydrogens last

## CC(C)[C@H](O)CC(=O)CCCl

26
CC(C)[C@H](O)CC(=O)CCCl
C 2.507 0.771 -2.163
C 1.625 -0.208 -1.396
C 0.703 -0.950 -2.357
C 0.839 0.526 -0.316
O 1.776 1.169 0.534
C -0.048 -0.400 0.502
C -0.813 0.305 1.588
O -0.713 1.496 1.803
C -1.760 -0.533 2.430
C -3.179 -0.021 2.301
Cl -3.776 -0.246 0.628
H 1.890 1.509 -2.679
H 3.182 1.298 -1.495
H 3.096 0.244 -2.914
H 2.269 -0.932 -0.886
H 0.162 -1.764 -1.878
H -0.028 -0.267 -2.793
H 1.281 -1.379 -3.175
H 0.203 1.278 -0.801
H 1.259 1.722 1.127
H 0.557 -1.184 0.970
H -0.792 -0.907 -0.117
H -1.450 -0.427 3.472
H -1.707 -1.585 2.155
H -3.225 1.044 2.511
H -3.861 -0.560 2.949

## COC(=O)CC[C@H](Br)[S@](C)=O

22
COC(=O)CC[C@H](Br)[S@](C)=O
C 2.480 -2.248 2.286
O 1.837 -2.304 1.007
C 1.379 -1.129 0.560
O 1.491 -0.095 1.172
C 0.722 -1.281 -0.786
C 0.209 0.032 -1.351
C -0.905 0.674 -0.542
Br -2.462 -0.491 -0.470
S -1.275 2.283 -1.306
C -2.606 2.790 -0.220
O -1.861 2.041 -2.641
H 2.789 -3.264 2.500
H 1.786 -1.889 3.042
H 3.340 -1.584 2.246
H 1.455 -1.721 -1.463
H -0.081 -2.013 -0.689
H -0.151 -0.122 -2.368
H 1.028 0.753 -1.393
H -0.604 0.867 0.485
H -2.250 2.786 0.810
H -2.874 3.799 -0.522
H -3.445 2.113 -0.354

## N[C@H]1O[C@H]1c1ccc(Cl)cc1

19
N[C@H]1O[C@H]1c1ccc(Cl)cc1
N 1.336 1.900 1.271
C 1.507 2.006 -0.119
O 2.221 0.988 -0.856
C 0.808 1.116 -1.050
C -0.044 0.000 -0.564
C 0.510 -1.115 0.061
C -0.302 -2.144 0.525
C -1.677 -2.048 0.361
Cl -2.695 -3.322 0.943
C -2.250 -0.950 -0.267
C -1.428 0.069 -0.729
H 1.049 0.975 1.553
H 2.172 2.161 1.773
H 1.753 3.007 -0.447
H 0.523 1.518 -2.017
H 1.584 -1.175 0.168
H 0.123 -3.013 1.005
H -3.321 -0.898 -0.390
H -1.869 0.926 -1.221

## NCN(CCl)C(=O)O

15
NCN(CCl)C(=O)O
N 0.720 1.869 0.038
C -0.084 0.954 0.797
N -0.232 -0.410 0.260
C 0.654 -1.421 0.695
Cl 2.345 -1.205 0.057
C -0.950 -0.656 -0.878
O -1.008 -1.711 -1.461
O -1.626 0.446 -1.277
H 1.648 1.498 -0.115
H 0.298 2.051 -0.862
H 0.354 0.832 1.785
H -1.078 1.374 0.911
H 0.322 -2.386 0.335
H 0.759 -1.403 1.773
H -2.121 0.167 -2.056

## NCC/N=C\Cl

13
NCC/N=C\Cl
N 1.095 1.262 -1.062
C 1.076 0.762 0.307
C -0.272 0.143 0.595
N -0.474 -1.006 -0.278
C -1.517 -1.690 -0.205
Cl -2.852 -1.397 0.901
H 1.992 1.676 -1.278
H 0.970 0.484 -1.698
H 1.854 0.019 0.517
H 1.227 1.602 0.987
H -0.341 -0.175 1.637
H -1.062 0.874 0.412
H -1.698 -2.551 -0.834

## CCCC(=O)/C=C/c1ccc(C)cc1

30
CCCC(=O)/C=C/c1ccc(C)cc1
C 2.253 -0.222 -4.931
C 2.875 -0.013 -3.559
C 1.835 -0.069 -2.455
C 2.422 0.137 -1.073
O 3.619 0.292 -0.913
C 1.526 0.152 0.101
C 0.195 -0.007 0.038
C -0.739 0.009 1.164
C -0.331 0.149 2.494
C -1.263 0.171 3.520
C -2.630 0.054 3.262
C -3.635 0.064 4.378
C -3.037 -0.087 1.936
C -2.107 -0.110 0.906
H 3.007 -0.179 -5.716
H 1.506 0.544 -5.145
H 1.760 -1.192 -4.995
H 3.639 -0.767 -3.370
H 3.388 0.948 -3.518
H 1.062 0.686 -2.620
H 1.318 -1.034 -2.467
H 2.039 0.311 1.040
H -0.266 -0.157 -0.933
H 0.720 0.242 2.733
H -0.927 0.285 4.542
H -4.490 0.689 4.128
H -3.194 0.439 5.298
H -4.009 -0.942 4.571
H -4.092 -0.177 1.708
H -2.444 -0.218 -0.118